**Geometry and vibrations (calculated, isolated molecules, Å, at the energy minimum)**

c1ccc(NC[C@]23CCCCC[C@H]2CC3)cc1, C16H23N:

Harmonic vibrations (cm^-1): 22, 27, 66, 70, 126, 151, 185, 194, 273, 289, 298, 327, 362, 374, 406, 414, 421, 461, 499, 514, 534, 563, 626, 636, 657, 702, 707, 760, 765, 805, 822, 832, 844, 855, 873, 892, 909, 931, 954, 969, 974, 985, 991, 1001, 1012, 1032, 1046, 1053, 1075, 1092, 1103, 1109, 1131, 1140, 1170, 1175, 1195, 1199, 1216, 1228, 1239, 1252, 1263, 1270, 1288, 1301, 1304, 1315, 1329, 1343, 1358, 1361, 1379, 1382, 1390, 1396, 1402, 1404, 1470, 1480, 1485, 1489, 1491, 1495, 1503, 1509, 1512, 1534, 1546, 1639, 1654, 3010, 3013, 3015, 3017, 3018, 3020, 3048, 3049, 3055, 3058, 3060, 3064, 3068, 3070, 3093, 3108, 3127, 3158, 3180, 3189, 3200, 3210, 3580
Zero-point energy: 946.4 kJ/mol
Entropy at 298.15 K (vibrations below 60 cm^-1 counted as 60): 511.4 J/(mol K)
Rotational constants (GHz): 1.036, 0.269, 0.240

40
c1ccc(NC[C@]23CCCCC[C@H]2CC3)cc1
H -0.3986 -2.1247 2.5341
H 1.3153 -3.9670 0.6965
C 0.0923 -0.6570 0.2257
H 0.7118 -0.6475 -1.8386
H 0.9093 1.1511 0.9940
C -2.2202 4.0361 -0.3528
H -0.1210 3.6233 -0.5092
H -1.2331 0.1175 1.8817
C -2.5955 1.4524 -1.2975
C -3.6867 2.2540 -0.9891
N -0.1736 1.1824 -1.4929
C -1.1905 -0.6466 1.1062
H 1.3596 -0.2581 1.9148
C 2.6401 -2.4951 -0.1716
H -2.0596 5.0405 0.0137
C 1.4749 -2.8869 0.7391
C -1.2924 1.9326 -1.1263
H -1.7050 -2.7976 1.5500
H -4.6838 1.8602 -1.1299
H -2.7603 0.4580 -1.6859
C 3.3626 -1.2309 0.2892
C -1.1238 3.2366 -0.6468
H 3.2033 0.8781 0.5596
H 2.4369 0.2982 -0.8951
H -4.3667 4.1685 -0.2803
H 1.7545 -2.6654 1.7735
H 3.3660 -3.3099 -0.1911
H -0.2899 -2.6805 -0.4605
H -1.0128 -0.7171 -1.6126
H 4.2908 -1.1239 -0.2768
C 1.2312 0.1102 0.8920
C 0.1575 -2.2041 0.4177
H 0.6832 1.6533 -1.2481
C -3.5128 3.5503 -0.5154
C 2.5786 0.0731 0.1659
H 2.2880 -2.3759 -1.2011
C -0.1048 -0.2472 -1.2348
H 3.6544 -1.3691 1.3348
C -0.8798 -2.0886 1.5565
H -2.0994 -0.5834 0.5115

c1ccc(NC[C@H]2C[C@H]3CCCC[C@H]3CN2)cc1, C16H24N2:

Harmonic vibrations (cm^-1): 21, 32, 52, 85, 137, 169, 182, 207, 226, 283, 295, 336, 356, 366, 380, 415, 439, 459, 470, 480, 510, 519, 564, 603, 623, 636, 664, 705, 763, 772, 796, 818, 830, 832, 862, 864, 889, 896, 913, 952, 957, 974, 989, 991, 1010, 1011, 1017, 1043, 1048, 1064, 1079, 1099, 1107, 1114, 1117, 1152, 1158, 1170, 1173, 1194, 1200, 1205, 1230, 1266, 1269, 1283, 1286, 1296, 1303, 1327, 1338, 1346, 1351, 1362, 1368, 1372, 1378, 1387, 1390, 1403, 1411, 1414, 1429, 1466, 1479, 1487, 1489, 1494, 1496, 1501, 1504, 1513, 1529, 1545, 1637, 1656, 2932, 2940, 2996, 3007, 3013, 3018, 3023, 3030, 3033, 3043, 3060, 3067, 3070, 3073, 3077, 3086, 3096, 3161, 3182, 3190, 3204, 3212, 3511, 3612
Zero-point energy: 998.4 kJ/mol
Entropy at 298.15 K (vibrations below 60 cm^-1 counted as 60): 518.3 J/(mol K)
Rotational constants (GHz): 1.138, 0.184, 0.180

42
c1ccc(NC[C@H]2C[C@H]3CCCC[C@H]3CN2)cc1
C -2.6749 -0.0204 -3.9759
C 2.0926 0.7062 2.4820
C 0.8886 1.3619 1.8073
H -1.4347 -1.1836 1.4475
H 1.2385 0.3239 -1.3342
C -1.9446 -0.7244 -3.0246
H -1.5080 -0.2041 3.7707
C 0.6011 -0.2632 4.2586
H -1.2409 1.2218 1.7280
H 1.7727 1.5259 4.4447
H -2.6484 0.9944 -5.8716
H -3.7252 0.1650 -3.7980
H 0.4321 -0.3463 5.3334
N 0.1681 -1.7232 -2.3247
H 0.7825 2.3702 2.2240
C -0.4598 -0.7081 1.3076
H -0.2344 0.5432 -6.2427
C 0.0155 -0.5094 -4.4026
H 2.7319 0.0557 4.4404
H -0.7768 1.3647 4.0661
N 1.0714 0.1941 -0.3437
C -0.2127 -0.4769 -0.1753
H 1.0674 -0.7041 -4.5743
H 0.2703 2.1466 -0.0911
H 0.5409 -2.4579 -0.4455
H -2.4372 -1.0768 -2.1303
H 1.1593 -1.6742 -2.4882
H 2.0257 1.9936 0.0859
H -1.1647 -2.2914 -0.8257
H 2.9803 1.3162 2.2979
H 0.7280 -1.2820 3.8835
C -0.7223 0.1906 -5.3446
C -0.6083 0.3910 3.5962
C 1.8680 0.5385 3.9811
C -0.1915 -1.8062 -0.9227
C -0.5840 -0.9803 -3.2265
H 2.2838 -0.2657 2.0234
H -1.0316 0.1476 -0.5693
C 1.0743 1.5052 0.3020
C -0.4145 0.6018 2.0944
C -2.0757 0.4445 -5.1396
H 0.2971 -1.4046 1.6761

c1ccc(NC[C@H]2C[C@@H]3CCCC[C@@H]3CN2)cc1, C16H24N2:

Harmonic vibrations (cm^-1): 28, 44, 52, 87, 103, 145, 172, 200, 218, 239, 266, 287, 318, 340, 397, 416, 433, 459, 480, 503, 520, 550, 571, 603, 626, 643, 697, 704, 763, 765, 777, 827, 832, 844, 865, 874, 887, 898, 930, 934, 966, 974, 990, 997, 1002, 1011, 1038, 1048, 1066, 1072, 1098, 1104, 1112, 1114, 1137, 1154, 1161, 1167, 1170, 1181, 1199, 1202, 1228, 1261, 1268, 1280, 1290, 1296, 1314, 1323, 1328, 1348, 1352, 1362, 1363, 1368, 1373, 1379, 1390, 1393, 1405, 1409, 1420, 1471, 1478, 1488, 1490, 1494, 1498, 1508, 1518, 1522, 1526, 1545, 1634, 1658, 2937, 2997, 3000, 3011, 3017, 3025, 3026, 3032, 3037, 3043, 3050, 3060, 3067, 3075, 3079, 3082, 3094, 3168, 3180, 3189, 3202, 3210, 3461, 3557
Zero-point energy: 998.0 kJ/mol
Entropy at 298.15 K (vibrations below 60 cm^-1 counted as 60): 526.3 J/(mol K)
Rotational constants (GHz): 1.564, 0.145, 0.139

42
c1ccc(NC[C@H]2C[C@@H]3CCCC[C@@H]3CN2)cc1
C 0.1461 0.0948 -0.2106
C -1.9008 -0.8483 0.6166
C 3.5761 2.3347 1.3248
H 0.3849 1.6928 1.6451
C -1.7277 -1.0860 -2.6047
H 3.8212 1.6989 0.4867
H -0.4503 0.8517 -0.7302
H 2.0894 -0.0234 0.6958
H -3.6512 -1.4531 -3.5274
C 2.9934 3.9712 3.4916
H 5.6155 2.8816 1.6600
H 0.9458 3.4312 3.1548
H -1.3870 -2.8911 0.2651
N -0.6123 -0.2736 0.9860
H 2.7557 4.6027 4.3365
C 1.9718 3.3101 2.8310
C -1.8288 -2.0672 -0.3065
C 2.2467 2.4804 1.7339
C -0.9228 -1.8060 -1.5259
C -3.2507 -2.4639 -0.7462
H -3.6898 -3.1491 -0.0202
H -2.4463 -1.1086 1.5253
H -1.0696 -0.7313 -3.3996
H -0.6367 -2.7762 -1.9438
H 5.1125 4.3463 3.5938
H -0.0754 -0.9637 1.5050
H -2.2041 -0.1987 -2.1808
C 4.3170 3.8294 3.0774
C 4.5947 3.0093 1.9933
C 0.3740 -1.1000 -1.1264
H -2.6039 -3.9403 -2.1616
C 1.4579 0.7341 0.2044
C -2.7952 -2.0338 -3.1804
H -4.2577 -3.4287 -2.3987
H -2.3943 -2.5513 -4.0532
H 1.9909 1.0628 -0.6903
H 1.0172 -1.8090 -0.5929
H -3.8855 -1.5716 -0.7508
N 1.1975 1.8610 1.0692
C -3.2609 -3.0680 -2.1444
H -2.4729 -0.0571 0.1239
H 0.9158 -0.7929 -2.0254